**Calculated tautomers (isolated molecules, 298.15 K, machine-learned potential, ±0.5 kcal/mol)**

| tautomer A | tautomer B | ΔH (A to B) (kcal/mol) | ΔG (A to B) (kcal/mol) | B at equilibrium (%) |
| --- | --- | --- | --- | --- |
| CC(=O)C1N=CC(=S)C=N1 | CC(=O)c1ncc(S)cn1 | -25.7 | -26.3 | >99 |
| CC(O)=C1N=CC(=S)C=N1 | CC(=O)c1ncc(S)cn1 | -10.3 | -11.5 | >99 |
| C=C(O)c1ncc(S)cn1 | CC(=O)c1ncc(S)cn1 | -4.2 | -4.7 | >99 |
| CC(=O)C1=NCC(=S)C=N1 | CC(=O)c1ncc(S)cn1 | -26.7 | -27.0 | >99 |
| CC(C)(C)c1cnc(C(=N)O)nc1 | CC(C)(C)c1cnc(C(N)=O)nc1 | -10.5 | -11.3 | >99 |
| CC(C)(C)c1cnc(=N)[nH]c1 | CC(C)(C)c1cnc(N)nc1 | -16.7 | -16.6 | >99 |
| CC(C)(C)c1cnc(=O)[nH]c1 | CC(C)(C)c1cnc(O)nc1 | -2.5 | -2.3 | 98 |